A distorted molecule, calculated forces (eV/Å, ±0.009) and positions (Å). Atoms in the order of the SMILES, hydrogens last

# CC(=O)[C@H](N)CC1CCC1

Energy above the relaxed shape: 0.509 eV

25
forces, positions
C 0.016 -0.020 0.014 -1.126 2.803 -0.918
C -0.001 0.025 -0.012 -0.666 2.487 0.485
O -0.006 -0.011 -0.004 -0.397 3.366 1.273
C 0.285 0.084 0.104 -0.519 1.015 0.864
N -0.036 -0.015 -0.017 -0.260 0.797 2.274
C 2.697 1.250 0.923 0.595 0.384 0.019
C 0.261 0.112 0.076 0.649 -1.119 0.174
C -0.027 0.007 -0.035 1.599 -1.922 -0.741
C 0.007 -0.017 0.008 0.510 -3.014 -0.834
C -0.033 0.013 -0.049 -0.523 -1.954 -0.392
H -0.008 -0.001 -0.002 -1.752 2.014 -1.329
H 0.011 0.000 -0.005 -0.250 2.906 -1.559
H -0.012 0.016 0.000 -1.658 3.750 -0.916
H 0.005 -0.039 -0.033 -1.458 0.517 0.603
H -0.021 0.007 0.009 -1.066 1.083 2.814
H 0.012 -0.007 -0.026 0.483 1.424 2.564
H 0.179 0.084 0.034 0.440 0.626 -1.036
H -3.302 -1.519 -1.033 1.741 0.921 0.373
H -0.012 -0.004 0.003 0.816 -1.378 1.218
H -0.004 -0.007 0.027 1.731 -1.418 -1.701
H 0.009 0.008 0.008 2.574 -2.201 -0.348
H -0.001 0.011 0.014 0.359 -3.503 -1.794
H -0.007 0.019 -0.010 0.648 -3.774 -0.066
H -0.004 -0.004 -0.007 -0.969 -1.458 -1.257
H -0.005 0.010 0.016 -1.312 -2.260 0.290